# Electron affinities of radicals, computed (isolated molecules, 298.15 K, ±0.5 kcal/mol)

radical: anion | electron affinity (kcal/mol)
- [C]#CC12CCC1NCN2: [C-]#CC12CCC1NCN2 | 72.0
- C#CC12CCC1[N]CN2: C#CC12CCC1[N-]CN2 | 29.6
- C#CC12CCC1NC[N]2: C#CC12CCC1NC[N-]2 | 30.9
- [C]#CC12CCCCC1CN2: [C-]#CC12CCCCC1CN2 | 71.1
- C#CC12CCCCC1C[N]2: C#CC12CCCCC1C[N-]2 | 23.5
- [C]#CC12CCNCCC1C(C(=O)Oc1nccs1)NCC2: [C-]#CC12CCNCCC1C(C(=O)Oc1nccs1)NCC2 | 75.5
- C#CC12CC[N]CCC1C(C(=O)Oc1nccs1)NCC2: C#CC12CC[N-]CCC1C(C(=O)Oc1nccs1)NCC2 | 23.8
- C#CC12CCNCCC1[C](C(=O)Oc1nccs1)NCC2: C#CC12CCNCCC1[C-](C(=O)Oc1nccs1)NCC2 | 41.9
- C#CC12CC[N]C(C(=O)Oc3nccs3)C1CCNCC2: C#CC12CC[N-]C(C(=O)Oc3nccs3)C1CCNCC2 | 32.2
- [C]#CC1C(NC(C)=O)N1P(C)C: [C-]#CC1C(NC(C)=O)N1P(C)C | 81.2
- C#CC1C([N]C(C)=O)N1P(C)C: C#CC1C([N-]C(C)=O)N1P(C)C | 69.9
- C#CC1C(NC([CH2])=O)N1P(C)C: C#CC1C(NC([CH2-])=O)N1P(C)C | 41.6